Relaxed molecules: calculated positions (Å); atoms in the order of the SMILES, hydrogens last

C=C[C@H](S/C=C\C(=O)O)c1ccc(Cl)cc1:

C1: at (0.971, -2.636, -1.239)
C2: at (0.086, -1.742, -0.801)
C3: at (0.424, -0.311, -0.538)
S4: at (0.218, 0.119, 1.241)
C5: at (1.341, -1.006, 1.922)
C6: at (1.652, -1.127, 3.225)
C7: at (1.027, -0.281, 4.237)
O8: at (0.197, 0.571, 4.013)
O9: at (1.477, -0.548, 5.482)
C10: at (-0.457, 0.640, -1.309)
C11: at (-1.837, 0.672, -1.097)
C12: at (-2.648, 1.533, -1.823)
C13: at (-2.071, 2.371, -2.768)
Cl14: at (-3.078, 3.442, -3.682)
C15: at (-0.702, 2.365, -2.992)
C16: at (0.097, 1.497, -2.256)
H17: at (1.998, -2.357, -1.439)
H18: at (0.691, -3.664, -1.418)
H19: at (-0.940, -2.036, -0.606)
H20: at (1.465, -0.125, -0.805)
H21: at (1.815, -1.669, 1.207)
H22: at (2.370, -1.865, 3.545)
H23: at (1.007, 0.056, 6.069)
H24: at (-2.283, 0.026, -0.353)
H25: at (-3.715, 1.558, -1.661)
H26: at (-0.272, 3.027, -3.728)
H27: at (1.166, 1.487, -2.427)

Bonds of each atom but hydrogen, with their lengths:
C1: C2 1.332, H17 1.083, H18 1.080
C2: C1 1.332, C3 1.494, H19 1.085
C3: C2 1.494, S4 1.842, C10 1.508, H20 1.091
S4: C3 1.842, C5 1.729
C5: S4 1.729, C6 1.345, H21 1.084
C6: C5 1.345, C7 1.460, H22 1.078
C7: C6 1.460, O8 1.210, O9 1.350
O8: C7 1.210
O9: C7 1.350, H23 0.965
C10: C3 1.508, C11 1.397, C16 1.392
C11: C10 1.397, C12 1.388, H24 1.082
C12: C11 1.388, C13 1.389, H25 1.080
C13: C12 1.389, Cl14 1.731, C15 1.387
Cl14: C13 1.731
C15: C13 1.387, C16 1.391, H26 1.079
C16: C10 1.392, C15 1.391, H27 1.083

Double bonds: C1=C2, C5=C6, C7=O8
Aromatic bonds: C10:C11, C10:C16, C11:C12, C12:C13, C13:C15, C15:C16

C3 [C@H]: H20, S4, C10 anticlockwise seen from C2
C5=C6 Z: S4 and C7 on the same side

CC(=O)CC=C=CC[SiH3]:

C1: at (-0.451, -2.353, -0.709)
C2: at (1.042, -2.345, -0.904)
O3: at (1.595, -3.043, -1.725)
C4: at (1.829, -1.381, -0.033)
C5: at (1.819, -0.015, -0.678)
C6: at (1.152, 1.005, -0.200)
C7: at (0.467, 2.007, 0.291)
C8: at (-0.980, 2.277, -0.019)
Si9: at (-2.081, 1.653, 1.369)
H10: at (-0.679, -2.824, 0.249)
H11: at (-0.932, -2.907, -1.509)
H12: at (-0.833, -1.333, -0.664)
H13: at (2.849, -1.753, 0.044)
H14: at (1.383, -1.317, 0.959)
H15: at (2.378, 0.091, -1.600)
H16: at (0.955, 2.668, 0.999)
H17: at (-1.143, 3.348, -0.155)
H18: at (-1.268, 1.783, -0.948)
H19: at (-3.492, 2.014, 1.126)
H20: at (-1.963, 0.182, 1.452)
H21: at (-1.646, 2.238, 2.652)

Bonds of each atom but hydrogen, with their lengths:
C1: C2 1.506, H10 1.092, H11 1.085, H12 1.090
C2: C1 1.506, O3 1.211, C4 1.519
O3: C2 1.211
C4: C2 1.519, C5 1.511, H13 1.088, H14 1.090
C5: C4 1.511, C6 1.309, H15 1.083
C6: C5 1.309, C7 1.309
C7: C6 1.309, C8 1.504, H16 1.085
C8: C7 1.504, Si9 1.878, H17 1.092, H18 1.091
Si9: C8 1.878, H19 1.477, H20 1.478, H21 1.476

Double bonds: C2=O3, C5=C6, C6=C7

Cc1ccc([C@H](Br)CCc2ccc(F)cc2)cc1:

C1: at (1.582, 3.265, -3.263)
C2: at (1.486, 2.078, -2.347)
C3: at (1.412, 2.241, -0.966)
C4: at (1.353, 1.140, -0.118)
C5: at (1.367, -0.155, -0.631)
C6: at (1.267, -1.322, 0.299)
Br7: at (3.019, -2.220, 0.430)
C8: at (0.228, -2.365, -0.083)
C9: at (-1.184, -1.771, -0.150)
C10: at (-1.624, -1.157, 1.154)
C11: at (-1.802, 0.220, 1.278)
C12: at (-2.177, 0.793, 2.489)
C13: at (-2.371, -0.035, 3.578)
F14: at (-2.733, 0.508, 4.753)
C15: at (-2.207, -1.407, 3.497)
C16: at (-1.834, -1.958, 2.278)
C17: at (1.448, -0.323, -2.014)
C18: at (1.503, 0.777, -2.856)
H19: at (1.114, 3.058, -4.224)
H20: at (1.099, 4.137, -2.826)
H21: at (2.625, 3.524, -3.451)
H22: at (1.399, 3.240, -0.548)
H23: at (1.292, 1.287, 0.953)
H24: at (1.090, -0.969, 1.311)
H25: at (0.487, -2.804, -1.047)
H26: at (0.261, -3.169, 0.651)
H27: at (-1.875, -2.566, -0.433)
H28: at (-1.224, -1.017, -0.937)
H29: at (-1.639, 0.856, 0.418)
H30: at (-2.321, 1.858, 2.594)
H31: at (-2.375, -2.019, 4.371)
H32: at (-1.708, -3.031, 2.202)
H33: at (1.478, -1.320, -2.434)
H34: at (1.562, 0.627, -3.926)

Bonds of each atom but hydrogen, with their lengths:
C1: C2 1.502, H19 1.089, H20 1.088, H21 1.091
C2: C1 1.502, C3 1.393, C18 1.397
C3: C2 1.393, C4 1.391, H22 1.083
C4: C3 1.391, C5 1.393, H23 1.083
C5: C4 1.393, C6 1.496, C17 1.396
C6: C5 1.496, Br7 1.973, C8 1.521, H24 1.086
Br7: C6 1.973
C8: C6 1.521, C9 1.533, H25 1.090, H26 1.089
C9: C8 1.533, C10 1.507, H27 1.091, H28 1.091
C10: C9 1.507, C11 1.394, C16 1.396
C11: C10 1.394, C12 1.391, H29 1.082
C12: C11 1.391, C13 1.382, H30 1.080
C13: C12 1.382, F14 1.344, C15 1.384
F14: C13 1.344
C15: C13 1.384, C16 1.389, H31 1.080
C16: C10 1.396, C15 1.389, H32 1.083
C17: C5 1.396, C18 1.386, H33 1.082
C18: C2 1.397, C17 1.386, H34 1.082

Aromatic bonds: C2:C3, C2:C18, C3:C4, C4:C5, C5:C17, C10:C11, C10:C16, C11:C12, C12:C13, C13:C15, C15:C16, C17:C18

C6 [C@H]: H24, Br7, C8 anticlockwise seen from C5

OOCCC1CCC1:

O1: at (-0.786, 1.924, 3.107)
O2: at (-0.057, 1.701, 1.872)
C3: at (0.374, 0.349, 1.908)
C4: at (1.034, 0.073, 0.572)
C5: at (0.066, 0.126, -0.591)
C6: at (-1.010, -0.979, -0.708)
C7: at (-0.799, -0.953, -2.238)
C8: at (0.572, -0.287, -1.990)
H9: at (-0.199, 2.554, 3.537)
H10: at (1.072, 0.207, 2.736)
H11: at (-0.492, -0.300, 2.060)
H12: at (1.483, -0.922, 0.623)
H13: at (1.849, 0.785, 0.421)
H14: at (-0.407, 1.107, -0.641)
H15: at (-0.646, -1.914, -0.278)
H16: at (-2.006, -0.773, -0.322)
H17: at (-0.816, -1.901, -2.770)
H18: at (-1.490, -0.262, -2.719)
H19: at (0.894, 0.499, -2.670)
H20: at (1.364, -1.034, -1.908)

Bonds of each atom but hydrogen, with their lengths:
O1: O2 1.451, H9 0.962
O2: O1 1.451, C3 1.419
C3: O2 1.419, C4 1.515, H10 1.092, H11 1.093
C4: C3 1.515, C5 1.514, H12 1.093, H13 1.093
C5: C4 1.514, C6 1.547, C8 1.544, H14 1.090
C6: C5 1.547, C7 1.545, H15 1.092, H16 1.088
C7: C6 1.545, C8 1.544, H17 1.087, H18 1.089
C8: C5 1.544, C7 1.544, H19 1.088, H20 1.092

C[C@H]1C[C@H]1/C=C\CO:

C1: at (-0.141, 1.790, 0.309)
C2: at (0.723, 0.827, 1.076)
C3: at (0.181, 0.141, 2.296)
C4: at (0.447, -0.662, 1.051)
C5: at (-0.692, -1.232, 0.280)
C6: at (-0.736, -1.354, -1.051)
C7: at (0.331, -0.890, -1.989)
O8: at (-0.196, -0.036, -3.000)
H9: at (-0.096, 2.784, 0.755)
H10: at (0.188, 1.878, -0.728)
H11: at (-1.181, 1.467, 0.308)
H12: at (1.772, 1.092, 1.114)
H13: at (-0.857, 0.329, 2.532)
H14: at (0.827, 0.002, 3.149)
H15: at (1.331, -1.285, 1.085)
H16: at (-1.536, -1.598, 0.855)
H17: at (-1.607, -1.801, -1.514)
H18: at (1.136, -0.398, -1.441)
H19: at (0.758, -1.736, -2.527)
H20: at (-0.654, 0.682, -2.559)

Bonds of each atom but hydrogen, with their lengths:
C1: C2 1.504, H9 1.090, H10 1.091, H11 1.089
C2: C1 1.504, C3 1.501, C4 1.515, H12 1.083
C3: C2 1.501, C4 1.505, H13 1.081, H14 1.079
C4: C2 1.515, C3 1.505, C5 1.489, H15 1.082
C5: C4 1.489, C6 1.337, H16 1.085
C6: C5 1.337, C7 1.495, H17 1.083
C7: C6 1.495, O8 1.424, H18 1.091, H19 1.090
O8: C7 1.424, H20 0.959

Double bond: C5=C6

C5=C6 Z: C4 and C7 on the same side

N#Cc1ccc(-c2cccc(CO)c2)cc1:

N1: at (2.058, -2.051, 5.755)
C2: at (1.766, -1.712, 4.687)
C3: at (1.408, -1.291, 3.364)
C4: at (0.094, -1.431, 2.916)
C5: at (-0.245, -1.019, 1.637)
C6: at (0.712, -0.461, 0.784)
C7: at (0.342, -0.018, -0.577)
C8: at (1.228, -0.174, -1.645)
C9: at (0.869, 0.244, -2.920)
C10: at (-0.376, 0.820, -3.142)
C11: at (-1.268, 0.987, -2.086)
C12: at (-2.593, 1.656, -2.328)
O13: at (-3.506, 1.272, -1.314)
C14: at (-0.906, 0.567, -0.811)
C15: at (2.024, -0.329, 1.246)
C16: at (2.376, -0.739, 2.522)
H17: at (-0.650, -1.866, 3.568)
H18: at (-1.260, -1.147, 1.288)
H19: at (2.187, -0.648, -1.484)
H20: at (1.554, 0.105, -3.744)
H21: at (-0.658, 1.131, -4.139)
H22: at (-2.453, 2.743, -2.322)
H23: at (-2.963, 1.372, -3.316)
H24: at (-4.308, 1.784, -1.423)
H25: at (-1.601, 0.710, 0.003)
H26: at (2.772, 0.120, 0.608)
H27: at (3.391, -0.626, 2.876)

Bonds of each atom but hydrogen, with their lengths:
N1: C2 1.158
C2: N1 1.158, C3 1.434
C3: C2 1.434, C4 1.395, C16 1.397
C4: C3 1.395, C5 1.386, H17 1.081
C5: C4 1.386, C6 1.398, H18 1.081
C6: C5 1.398, C7 1.478, C15 1.397
C7: C6 1.478, C8 1.396, C14 1.398
C8: C7 1.396, C9 1.389, H19 1.082
C9: C8 1.389, C10 1.390, H20 1.081
C10: C9 1.390, C11 1.392, H21 1.082
C11: C10 1.392, C12 1.504, C14 1.390
C12: C11 1.504, O13 1.417, H22 1.096, H23 1.093
O13: C12 1.417, H24 0.958
C14: C7 1.398, C11 1.390, H25 1.080
C15: C6 1.397, C16 1.386, H26 1.081
C16: C3 1.397, C15 1.386, H27 1.081

Triple bond: N1#C2
Aromatic bonds: C3:C4, C3:C16, C4:C5, C5:C6, C6:C15, C7:C8, C7:C14, C8:C9, C9:C10, C10:C11, C11:C14, C15:C16

[SiH3]C([SiH3])c1ccccc1:

Si1: at (-1.935, 0.134, -1.705)
C2: at (-1.240, 0.533, -0.008)
Si3: at (-0.997, 2.373, 0.271)
C4: at (0.026, -0.242, 0.263)
C5: at (0.076, -1.185, 1.292)
C6: at (1.237, -1.904, 1.548)
C7: at (2.376, -1.693, 0.777)
C8: at (2.340, -0.757, -0.249)
C9: at (1.177, -0.038, -0.504)
H10: at (-2.110, -1.325, -1.844)
H11: at (-3.240, 0.803, -1.884)
H12: at (-1.014, 0.609, -2.757)
H13: at (-2.007, 0.220, 0.710)
H14: at (-0.463, 2.607, 1.627)
H15: at (-0.049, 2.920, -0.720)
H16: at (-2.289, 3.076, 0.125)
H17: at (-0.806, -1.356, 1.897)
H18: at (1.252, -2.629, 2.349)
H19: at (3.279, -2.251, 0.976)
H20: at (3.219, -0.584, -0.855)
H21: at (1.164, 0.687, -1.307)

Bonds of each atom but hydrogen, with their lengths:
Si1: C2 1.877, H10 1.476, H11 1.477, H12 1.477
C2: Si1 1.877, Si3 1.877, C4 1.509, H13 1.096
Si3: C2 1.877, H14 1.476, H15 1.476, H16 1.478
C4: C2 1.509, C5 1.397, C9 1.398
C5: C4 1.397, C6 1.389, H17 1.083
C6: C5 1.389, C7 1.392, H18 1.080
C7: C6 1.392, C8 1.389, H19 1.080
C8: C7 1.389, C9 1.391, H20 1.082
C9: C4 1.398, C8 1.391, H21 1.082

Aromatic bonds: C4:C5, C4:C9, C5:C6, C6:C7, C7:C8, C8:C9

N[C@H]1CCN=N1:

N1: at (0.382, -0.262, -1.935)
C2: at (0.550, -0.329, -0.511)
C3: at (0.007, 0.884, 0.228)
C4: at (-0.514, 0.262, 1.512)
N5: at (-0.743, -1.173, 1.173)
N6: at (-0.176, -1.488, 0.118)
H7: at (-0.602, -0.222, -2.167)
H8: at (0.760, -1.090, -2.376)
H9: at (1.606, -0.502, -0.293)
H10: at (0.765, 1.644, 0.387)
H11: at (-0.805, 1.325, -0.351)
H12: at (-1.443, 0.679, 1.889)
H13: at (0.216, 0.275, 2.322)

Bonds of each atom but hydrogen, with their lengths:
N1: C2 1.435, H7 1.012, H8 1.011
C2: N1 1.435, C3 1.521, N6 1.505, H9 1.092
C3: C2 1.521, C4 1.519, H10 1.085, H11 1.090
C4: C3 1.519, N5 1.492, H12 1.086, H13 1.090
N5: C4 1.492, N6 1.238
N6: C2 1.505, N5 1.238

Double bond: N5=N6